Reaction enthalpies from bond strengths, calculated (isolated molecules, 298.15 K, bond dissociation enthalpies in kJ/mol, ±2 kJ/mol)

COCC=CC(O)S(C)=O + CCl → CS(C)=O + COCC=CC(O)Cl: ΔH -3.2 kJ/mol
  broken: S-C in COCC=CC(O)S(C)=O 146.7, C-Cl in CCl 349.7
  formed: S-C in CS(C)=O 227.0, C-Cl in COCC=CC(O)Cl 272.6

C#CCc1cccc(C=[N+]=[N-])c1 + ClCl → C#CCl + [N-]=[N+]=Cc1cccc(CCl)c1: ΔH -48.8 kJ/mol
  broken: C-C in C#CCc1cccc(C=[N+]=[N-])c1 467.1, Cl-Cl in ClCl 242.0
  formed: C-Cl in C#CCl 458.6, C-Cl in [N-]=[N+]=Cc1cccc(CCl)c1 299.3